Effects of one substituent, calculated (gas phase, 298.15 K, ±2 kJ/mol)

Bond dissociation enthalpy

substituent	molecule	product	bond dissociation enthalpy (kJ/mol)
amino	C#Cc1ccc2ccc(N)nc2c1	C#Cc1c[c]c2ccc(N)nc2c1 + [H]	472.1
methoxy	C#Cc1ccc2ccc(OC)nc2c1	C#Cc1c[c]c2ccc(OC)nc2c1 + [H]	472.8
methylsulfonyl	C#Cc1ccc2ccc(S(C)(=O)=O)nc2c1	C#Cc1c[c]c2ccc(S(C)(=O)=O)nc2c1 + [H]	474.9
bromo	C#Cc1ccc2ccc(Br)nc2c1	C#Cc1c[c]c2ccc(Br)nc2c1 + [H]	474.0
aminomethyl	C#Cc1ccc2ccc(CN)nc2c1	C#Cc1c[c]c2ccc(CN)nc2c1 + [H]	472.7

Hydrogenation of the C=O bond with [H][H]

substituent	molecule	product	reaction enthalpy (kJ/mol)
mercapto	CCCC(=O)CS	CCCC(O)CS	-65.1
carboxy	CCCC(=O)CC(=O)O	CCCC(O)CC(=O)O	-73.6
H	CCCC(C)=O	CCCC(C)O	-55.1
methyl	CCCC(=O)CC	CCCC(O)CC	-53.7
methoxycarbonyl	CCCC(=O)CC(=O)OC	CCCC(O)CC(=O)OC	-75.0

Loss of hydrogen from the alcohol

substituent	molecule	product	reaction enthalpy (kJ/mol)
formyl	NCC(O)CC=O	NCC(=O)CC=O + [H][H]	76.9
aminomethyl	NCCC(O)CN	NCCC(=O)CN + [H][H]	66.0
chloro	NCC(O)CCl	NCC(=O)CCl + [H][H]	82.4
acetyl	CC(=O)CC(O)CN	CC(=O)CC(=O)CN + [H][H]	72.5
phenyl	NCC(O)Cc1ccccc1	NCC(=O)Cc1ccccc1 + [H][H]	68.5